# Deprotonation enthalpies, computed (isolated molecules, 298.15 K, machine-learned potential, ±0.02 eV)

## CC(C)COC(=O)C(N)C(N)=O

ion formed: atom, deprotonation enthalpy (eV)
CC(C)COC(=O)[C-](N)C(N)=O: C, 14.985
CC(C)COC(=O)C(N)C([NH-])=O: N, 15.185
CC(C)COC(=O)C([NH-])C(N)=O: N, 16.097

## CC(C)COC(=O)C(N)C1CC1

CC(C)COC(=O)[C-](N)C1CC1: C, 15.965
CC(C)COC(=O)C([NH-])C1CC1: N, 16.610